**Conformers of O=C(C[C@@H]1CC[C@H]2CCC[C@@H]21)[C@@H]1CNCOC1 (computed, gas phase, atoms numbered as in the SMILES, hydrogens last, ±0.4 kJ/mol)**

conformer: shape | ΔE (kJ/mol)
- 1: O1-C2-C3-C4 2°; C2-C3-C4-C5 -169°; O1-C2-C12-C13 -13°; C2 on C12 axial | 0.00
- 2: O1-C2-C3-C4 11°; C2-C3-C4-C5 -170°; O1-C2-C12-C13 33°; C2 on C12 equatorial | 3.86
- 3: O1-C2-C3-C4 19°; C2-C3-C4-C5 -172°; O1-C2-C12-C13 108°; C2 on C12 equatorial | 5.31
- 4: O1-C2-C3-C4 100°; C2-C3-C4-C5 -62°; O1-C2-C12-C13 87°; C2 on C12 equatorial | 7.11